Geometry (calculated, isolated molecules, Å, at the energy minimum):

19
C5H10O3Si
H 2.434 -0.696 -1.930
H 2.839 0.490 -0.697
C -1.580 -1.322 2.318
H -3.188 -0.464 0.472
O 0.037 1.291 -1.620
O 1.253 -0.785 -0.282
H -2.166 0.945 0.129
C 2.007 -0.033 -1.178
H 1.297 -0.849 2.255
Si 0.609 -0.198 1.121
C -1.191 -0.608 1.253
C -2.178 -0.141 0.219
H 1.308 2.277 -3.253
H 0.874 1.257 1.167
H -2.622 -1.579 2.478
H -1.918 -0.530 -0.765
C 1.173 1.010 -1.887
H -0.872 -1.671 3.060
O 1.883 1.608 -2.860

Structure: C=C(C)[SiH2]OCC(=O)O

16
C4H9FOSi
Si 0.707 -0.824 0.540
H 0.458 -2.280 -1.917
H 1.033 -2.259 0.528
H -1.132 1.366 -0.808
H 0.518 1.791 -1.201
O -0.462 -0.611 1.695
C 0.144 -0.328 -1.152
H -0.126 -1.023 -3.134
H 0.433 0.744 2.943
C -0.535 0.489 2.509
C -0.283 1.087 -1.432
C 0.160 -1.259 -2.115
F -0.939 1.595 1.781
H -1.288 0.312 3.273
H -0.560 1.212 -2.479
H 1.870 -0.014 0.969

Structure: C=C(C)[SiH2]OCF

23
C6H13NO2Si
H -2.785 -1.229 0.041
H 4.088 -0.104 -0.308
O -0.643 -0.252 -1.367
H 0.445 1.316 -2.924
C 3.257 -0.267 -0.987
O -0.766 0.230 1.943
H 1.212 -0.982 -2.999
C -0.737 -1.266 -0.386
H 1.685 2.468 -0.293
C -3.150 0.149 2.129
N -1.881 -1.050 0.441
C 2.129 0.452 -0.899
H 3.385 -1.036 -1.738
H -3.008 0.345 3.186
H 2.850 1.637 0.747
H -0.837 -2.235 -0.875
C -1.818 -0.202 1.515
H 0.140 -1.265 0.261
H -3.888 -0.639 1.992
H 1.126 1.239 0.829
C 1.943 1.508 0.157
H -3.521 1.058 1.656
Si 0.772 0.126 -2.121

Structure: C=C(C)[SiH2]OCNC(C)=O

27
C10H14O2Si
C 1.169 -0.815 0.172
H 3.277 0.828 -1.899
O 0.297 -1.867 0.059
C 2.994 1.287 0.182
H -1.663 0.882 -2.863
C 2.310 0.945 1.339
H 1.646 -1.043 -1.895
H 3.701 2.105 0.186
H -3.077 -1.899 -0.287
C -1.990 0.189 -2.095
H -3.574 -0.110 1.296
H 2.479 1.500 2.252
C 2.755 0.570 -0.988
C -1.351 1.819 -0.336
C -1.909 0.498 -0.794
H -2.073 2.355 0.283
C 1.847 -0.477 -0.997
O -1.402 -1.247 1.525
H -0.456 1.671 0.270
C -0.454 -2.214 1.193
C 1.389 -0.101 1.346
H -1.088 2.449 -1.185
H 0.837 -0.324 2.245
Si -2.544 -0.729 0.444
H -2.381 -0.763 -2.432
H -0.934 -3.154 0.923
H 0.195 -2.354 2.058

Structure: C=C(C)[SiH2]OCOc1ccccc1

27
C11H13NOSi
H 3.027 -1.971 1.299
C 0.068 -1.023 1.989
O 0.474 -2.120 1.183
H -2.241 -1.585 0.734
C -1.965 -0.547 0.608
H 1.213 0.414 -2.511
C -1.217 2.113 0.267
C -0.794 -0.073 1.203
H 1.928 -3.371 -0.367
C -2.759 0.294 -0.154
H -0.492 -1.435 2.828
H 3.732 0.124 0.158
H -3.664 -0.070 -0.617
C -0.429 1.257 1.027
H 3.132 1.089 -1.298
C 2.009 -0.642 -0.810
H -0.933 3.145 0.124
C -3.197 2.504 -1.119
H 0.933 -0.488 2.395
Si 1.896 -2.088 0.353
H -0.007 -0.406 -1.527
H 1.025 -1.343 -2.590
N -3.855 3.210 -1.760
C 1.008 -0.480 -1.923
H 0.485 1.625 1.472
C -2.382 1.629 -0.326
C 3.007 0.236 -0.638

Structure: C=C(C)[SiH2]OCc1ccc(C#N)cc1

26
C10H14OSi
C -2.024 0.458 -0.334
H -3.435 -0.916 0.450
C 2.826 0.225 -0.799
H 1.063 0.262 2.934
H 2.330 1.490 0.865
C 0.896 -1.502 0.208
C 0.388 0.092 2.096
H -2.766 0.655 2.244
H 3.094 -1.229 -2.359
C 1.593 -1.837 -0.951
H -0.300 -0.712 2.378
H -0.170 0.847 -1.351
O -0.316 1.312 1.886
H 0.130 -2.164 0.589
C 2.555 -0.973 -1.457
Si -1.850 1.332 1.298
C -1.243 0.920 -1.534
H -1.458 1.966 -1.759
H -1.482 0.322 -2.414
H -3.030 -1.114 -1.340
C 1.160 -0.306 0.868
C 2.133 0.554 0.358
C -2.872 -0.577 -0.410
H 1.376 -2.766 -1.460
H -2.177 2.763 1.179
H 3.577 0.898 -1.188

Structure: C=C(C)[SiH2]OCc1ccccc1